Computed conformers of CCC[C@H](C)C=O (gas phase, atoms numbered as in the SMILES, hydrogens last, from a machine-learned potential, ±0.4 kJ/mol):

conformer: shape | ΔE (kJ/mol)
1: C1-C2-C3-C4 179°; C2-C3-C4-C5 -168°; C3-C4-C6-O7 10° | 0.00
2: C1-C2-C3-C4 180°; C2-C3-C4-C5 -175°; C3-C4-C6-O7 -121° | 0.56